## Conformers (computed, isolated molecules, atoms numbered as in the SMILES, hydrogens last, machine-learned potential, ±0.1 kcal/mol)

### OCC[C@@]12CNCCC[C@H]1N[C@@H](CO)S2

conformer: shape | relative energy (kcal/mol)
1: H16-O1-C2-C3 64°; O1-C2-C3-C4 172°; C2-C3-C4-C5 57°; N11-C12-C13-O14 57°; C12-C13-O14-H35 59° | 0.00
2: H16-O1-C2-C3 22°; O1-C2-C3-C4 -83°; C2-C3-C4-C5 46°; N11-C12-C13-O14 177°; C12-C13-O14-H35 -68°; hydrogen bond O1-H···N6 1.96 Å | 0.79
3: H16-O1-C2-C3 19°; O1-C2-C3-C4 -82°; C2-C3-C4-C5 46°; N11-C12-C13-O14 -60°; C12-C13-O14-H35 75°; hydrogen bond O1-H···N6 1.98 Å | 2.46
4: H16-O1-C2-C3 21°; O1-C2-C3-C4 -83°; C2-C3-C4-C5 47°; N11-C12-C13-O14 -68°; C12-C13-O14-H35 -176°; hydrogen bond O1-H···N6 1.98 Å | 2.73
5: H16-O1-C2-C3 -60°; O1-C2-C3-C4 78°; C2-C3-C4-C5 -54°; N11-C12-C13-O14 59°; C12-C13-O14-H35 59°; hydrogen bond O1-H···N6 1.82 Å | 4.55

### OCC[C@@]12CSC[C@@]13CNCC[C@]3(C(F)(F)F)CS2

1: H20-O1-C2-C3 -54°; O1-C2-C3-C4 86°; C2-C3-C4-C5 69°; C12-C13-C14-F15 77°; C7 on C8 axial; C4 on C8 equatorial; C14 on C13 axial; C18 on C13 equatorial | 0.00
2: H20-O1-C2-C3 174°; O1-C2-C3-C4 -59°; C2-C3-C4-C5 77°; C12-C13-C14-F15 -162°; C7 on C8 axial; C4 on C8 equatorial; C14 on C13 axial; C18 on C13 equatorial | 0.20
3: H20-O1-C2-C3 -67°; O1-C2-C3-C4 -177°; C2-C3-C4-C5 62°; C12-C13-C14-F15 78°; C7 on C8 axial; C4 on C8 equatorial; C14 on C13 axial; C18 on C13 equatorial | 0.62
4: H20-O1-C2-C3 -176°; O1-C2-C3-C4 -67°; C2-C3-C4-C5 -17°; C12-C13-C14-F15 -162°; C7 on C8 axial; C4 on C8 equatorial; C14 on C13 axial; C18 on C13 equatorial | 3.64
5: H20-O1-C2-C3 -172°; O1-C2-C3-C4 92°; C2-C3-C4-C5 64°; C12-C13-C14-F15 -42°; C7 on C8 axial; C4 on C8 equatorial; C14 on C13 axial; C18 on C13 equatorial | 4.38

### OCC[C@@]12CSC[C@]13CNCC[C@@]3(C(F)(F)F)CS2

1: H20-O1-C2-C3 -72°; O1-C2-C3-C4 93°; C2-C3-C4-C5 84°; C12-C13-C14-F15 -45° | 0.00
2: H20-O1-C2-C3 -71°; O1-C2-C3-C4 95°; C2-C3-C4-C5 83°; C12-C13-C14-F15 68° | 1.50
3: H20-O1-C2-C3 -172°; O1-C2-C3-C4 -161°; C2-C3-C4-C5 86°; C12-C13-C14-F15 -45° | 1.87
4: H20-O1-C2-C3 -55°; O1-C2-C3-C4 -81°; C2-C3-C4-C5 67°; C12-C13-C14-F15 -171° | 2.11
5: H20-O1-C2-C3 -165°; O1-C2-C3-C4 100°; C2-C3-C4-C5 89°; C12-C13-C14-F15 -45° | 2.80

### OCC[C@@]12CSC[C@]13CNCC[C@]3(C(F)(F)F)CS2

1: H20-O1-C2-C3 95°; O1-C2-C3-C4 -55°; C2-C3-C4-C5 101°; C12-C13-C14-F15 -39°; C7 on C8 axial; C4 on C8 equatorial; C14 on C13 equatorial; C18 on C13 axial | 0.00
2: H20-O1-C2-C3 34°; O1-C2-C3-C4 46°; C2-C3-C4-C5 46°; C12-C13-C14-F15 -58° | 0.86
3: H20-O1-C2-C3 165°; O1-C2-C3-C4 -57°; C2-C3-C4-C5 98°; C12-C13-C14-F15 -158°; C7 on C8 axial; C4 on C8 equatorial; C14 on C13 equatorial; C18 on C13 axial | 1.12
4: H20-O1-C2-C3 -64°; O1-C2-C3-C4 164°; C2-C3-C4-C5 51°; C12-C13-C14-F15 -57° | 1.41
5: H20-O1-C2-C3 -168°; O1-C2-C3-C4 -163°; C2-C3-C4-C5 94°; C12-C13-C14-F15 -39°; C7 on C8 axial; C4 on C8 equatorial; C14 on C13 equatorial; C18 on C13 axial | 1.58

### OCC[C@@]12CSCC[C@@]1(/C=C/c1cc[nH]c1)CNCS2

1: H21-O1-C2-C3 -65°; O1-C2-C3-C4 82°; C2-C3-C4-C5 63°; C8-C9-C10-C11 52°; C10-C11-C12-C13 -2°; C3 on C4 axial; S20 on C4 equatorial; C10 on C9 axial; C17 on C9 equatorial; C3 on C4 axial; C5 on C4 equatorial; C8 on C9 equatorial; C10 on C9 axial | 0.00
2: H21-O1-C2-C3 -68°; O1-C2-C3-C4 171°; C2-C3-C4-C5 46°; C8-C9-C10-C11 53°; C10-C11-C12-C13 -1°; C3 on C4 axial; S20 on C4 equatorial; C10 on C9 axial; C17 on C9 equatorial; C3 on C4 axial; C5 on C4 equatorial; C8 on C9 equatorial; C10 on C9 axial | 1.83
3: H21-O1-C2-C3 -38°; O1-C2-C3-C4 -71°; C2-C3-C4-C5 54°; C8-C9-C10-C11 54°; C10-C11-C12-C13 -167°; C3 on C4 axial; S20 on C4 equatorial; C10 on C9 axial; C17 on C9 equatorial; C3 on C4 axial; C5 on C4 equatorial; C8 on C9 equatorial; C10 on C9 axial | 2.23
4: H21-O1-C2-C3 -68°; O1-C2-C3-C4 172°; C2-C3-C4-C5 45°; C8-C9-C10-C11 54°; C10-C11-C12-C13 -179°; C3 on C4 axial; S20 on C4 equatorial; C10 on C9 axial; C17 on C9 equatorial; C3 on C4 axial; C5 on C4 equatorial; C8 on C9 equatorial; C10 on C9 axial | 2.89
5: H21-O1-C2-C3 -164°; O1-C2-C3-C4 97°; C2-C3-C4-C5 73°; C8-C9-C10-C11 50°; C10-C11-C12-C13 162°; C3 on C4 axial; S20 on C4 equatorial; C10 on C9 axial; C17 on C9 equatorial; C3 on C4 axial; C5 on C4 equatorial; C8 on C9 equatorial; C10 on C9 axial | 3.92

### OCC[C@@]12CSCC[C@@]1(/C=C\c1cc[nH]c1)CNCS2

1: H21-O1-C2-C3 -67°; O1-C2-C3-C4 85°; C2-C3-C4-C5 64°; C8-C9-C10-C11 37°; C10-C11-C12-C13 69°; C3 on C4 axial; S20 on C4 equatorial; C10 on C9 axial; C17 on C9 equatorial; C3 on C4 axial; C5 on C4 equatorial; C8 on C9 equatorial; C10 on C9 axial | 0.00
2: H21-O1-C2-C3 67°; O1-C2-C3-C4 172°; C2-C3-C4-C5 51°; C8-C9-C10-C11 43°; C10-C11-C12-C13 -109° | 1.73
3: H21-O1-C2-C3 -69°; O1-C2-C3-C4 172°; C2-C3-C4-C5 49°; C8-C9-C10-C11 42°; C10-C11-C12-C13 69° | 2.36
4: H21-O1-C2-C3 -58°; O1-C2-C3-C4 89°; C2-C3-C4-C5 68°; C8-C9-C10-C11 59°; C10-C11-C12-C13 103° | 4.39
5: H21-O1-C2-C3 61°; O1-C2-C3-C4 -177°; C2-C3-C4-C5 170°; C8-C9-C10-C11 43°; C10-C11-C12-C13 -145° | 5.57